Vibrations, computed (isolated molecules, harmonic):

COC(=O)[C@H]1CCC[C@@H](C(C)=O)C1, C10H16O3

Harmonic vibrations (cm^-1): 26, 43, 90, 93, 117, 138, 155, 176, 215, 256, 286, 301, 325, 354, 394, 437, 474, 508, 570, 621, 694, 770, 796, 839, 872, 884, 911, 931, 954, 986, 992, 1033, 1062, 1070, 1091, 1129, 1156, 1160, 1186, 1198, 1215, 1226, 1242, 1282, 1290, 1311, 1337, 1340, 1353, 1376, 1384, 1391, 1408, 1416, 1476, 1479, 1484, 1489, 1492, 1496, 1497, 1509, 1510, 1767, 1790, 2985, 3019, 3025, 3036, 3044, 3046, 3047, 3065, 3083, 3096, 3098, 3101, 3118, 3147, 3161, 3179
Zero-point energy: 157.4 kcal/mol
Entropy at 298.15 K (vibrations below 60 cm^-1 counted as 60): 486.6 J/(mol K)
Rotational constants (GHz): 1.530, 0.417, 0.349

CCC[C@](N)(C#N)C(=O)O, C6H10N2O2

Harmonic vibrations (cm^-1): 45, 71, 96, 121, 144, 179, 204, 248, 268, 315, 337, 384, 442, 505, 574, 603, 658, 730, 760, 774, 871, 897, 930, 1016, 1023, 1073, 1105, 1145, 1179, 1232, 1277, 1319, 1338, 1370, 1390, 1405, 1420, 1489, 1505, 1509, 1521, 1670, 1819, 2298, 3032, 3036, 3054, 3086, 3099, 3120, 3123, 3495, 3579, 3768
Zero-point energy: 102.4 kcal/mol
Entropy at 298.15 K (vibrations below 60 cm^-1 counted as 60): 437.6 J/(mol K)
Rotational constants (GHz): 1.729, 0.931, 0.817

C=C[C@H](O)OC(=O)CCc1ccccc1, C12H14O3

Harmonic vibrations (cm^-1): 28, 39, 49, 78, 88, 103, 129, 172, 207, 265, 319, 355, 382, 411, 428, 499, 506, 544, 559, 586, 627, 630, 712, 715, 753, 765, 784, 861, 888, 923, 950, 955, 964, 970, 988, 1006, 1010, 1012, 1019, 1034, 1050, 1103, 1128, 1142, 1166, 1176, 1199, 1215, 1233, 1270, 1287, 1315, 1332, 1354, 1368, 1379, 1413, 1434, 1485, 1488, 1488, 1499, 1534, 1633, 1654, 1701, 1770, 3041, 3056, 3076, 3106, 3138, 3157, 3166, 3169, 3186, 3189, 3194, 3207, 3252, 3784
Zero-point energy: 149.9 kcal/mol
Entropy at 298.15 K (vibrations below 60 cm^-1 counted as 60): 500.7 J/(mol K)
Rotational constants (GHz): 0.820, 0.531, 0.393

FC(F)(F)N1CCCCc2n[nH]cc21, C8H10F3N3

Harmonic vibrations (cm^-1): 53, 71, 105, 136, 210, 255, 292, 327, 348, 366, 392, 426, 476, 509, 528, 537, 604, 639, 676, 685, 718, 748, 822, 830, 846, 892, 919, 947, 974, 998, 1068, 1096, 1107, 1117, 1150, 1164, 1206, 1220, 1239, 1272, 1286, 1303, 1350, 1372, 1386, 1395, 1406, 1415, 1419, 1481, 1489, 1492, 1498, 1500, 1542, 1623, 3026, 3035, 3040, 3062, 3077, 3087, 3104, 3124, 3276, 3691
Zero-point energy: 117.9 kcal/mol
Entropy at 298.15 K (vibrations below 60 cm^-1 counted as 60): 439.2 J/(mol K)
Rotational constants (GHz): 0.980, 0.695, 0.500